**Reaction thermochemistry (calculated, gas phase, 298.15 K, ±0.02 eV)**

reaction	type	reaction enthalpy (eV)
CC#CC(=O)OC + ClCl → COC(=O)C#CCCl + Cl	chlorination of a saturated carbon	-0.981
CC#CC(=O)OC + ClCl → CC#CC(=O)OCCl + Cl	chlorination of a saturated carbon	-1.139
CC#CC(=O)OC + O → CC#CC(=O)O + CO	hydrolysis of the C(=O)-O bond	0.226
CC#CC(=O)OC + C → C#CC(=O)OC + CC	exchange of groups with methane	0.381
CC#CC(=O)OC + [H][H] → CC=CC(=O)OC	hydrogenation of the C#C bond to C=C	-1.966
CC#CC(C)C + ClCl → CC(C)C#CCCl + Cl	chlorination of a saturated carbon	-1.065
CC#CC(C)C + ClCl → CC#CC(C)CCl + Cl	chlorination of a saturated carbon	-1.242
CC#CC(C)C + C → CC + CC#CCC	exchange of groups with methane	0.173
CC#CC(C)C + C → C#CC(C)C + CC	exchange of groups with methane	0.285
CC#CC(C)C + [H][H] → CC=CC(C)C	hydrogenation of the C#C bond to C=C	-1.673